Bonds broken and formed (calculated, isolated molecules, 298.15 K, bond dissociation enthalpies in kJ/mol, from a machine-learned potential, ±2 kJ/mol):

CC(=O)CC#CCC=O + ammonia, N → acetamide, CC(N)=O + CC#CCC=O; broken C-C in CC(=O)CC#CCC=O 298.4, N-H in ammonia, N 448.6; formed C-N in acetamide, CC(N)=O 410.2, C-H in CC#CCC=O 382.4; ΔH 747.0 - 792.6 = -45.6 kJ/mol

CC(=O)CC#CCCl + chloromethane, CCl → 2-butanone, CCC(C)=O + ClC#CCCl; broken C-C in CC(=O)CC#CCCl 498.4, C-Cl in chloromethane, CCl 349.7; formed C-C in 2-butanone, CCC(C)=O 353.8, C-Cl in ClC#CCCl 461.2; ΔH 848.1 - 815.0 = 33.1 kJ/mol